**Bonds broken and formed, calculated (gas phase, 298.15 K, bond dissociation enthalpies in kJ/mol, from a machine-learned potential, ±2 kJ/mol)**

C=C(C)[SiH2]OC[Si](C)(C)C + hydrogen bromide, Br → C=C(C)Br + C[Si](C)(C)CO[SiH3]: ΔH 52.2 kJ/mol
  broken: C-Si in C=C(C)[SiH2]OC[Si](C)(C)C 405.8, Br-H in hydrogen bromide, Br 364.7
  formed: C-Br in C=C(C)Br 330.6, Si-H in C[Si](C)(C)CO[SiH3] 387.7